Distorted molecules: calculated positions (Å), relaxed positions (Å), forces (meV/Å, ±9) and work on the way back, half of force times distance (meV); atoms in the order of the SMILES, hydrogens last

# NC[C@H]1CO[C@H](C(=O)OO)C1

22
positions, relaxed positions, forces, work
N 0.239 -1.881 -1.630 0.269 -1.872 -1.661 1636 -38 -2347 61
C -0.147 -2.351 -0.359 -0.148 -2.358 -0.348 -21 -1931 1510 15
C -0.244 -1.246 0.643 -0.233 -1.224 0.668 536 946 1656 34
C 1.122 -0.584 0.978 1.122 -0.597 0.972 230 -709 -73 5
O 1.323 0.332 -0.112 1.338 0.335 -0.088 369 -40 825 13
C 0.084 0.925 -0.408 0.090 0.910 -0.424 -236 -877 -11 6
C -0.025 2.275 0.231 -0.012 2.279 0.210 -1331 -1449 -4692 38
O 0.336 2.564 1.281 0.343 2.585 1.322 1685 1444 5097 126
O -0.635 3.129 -0.617 -0.614 3.145 -0.622 -134 576 228 3
O -0.797 4.410 0.047 -0.791 4.419 0.021 -842 207 -1622 19
C -1.006 -0.034 0.142 -1.014 -0.014 0.136 -909 906 -8 13
H 1.173 -1.447 -1.616 1.196 -1.468 -1.613 -671 -175 150 -6
H 0.326 -2.645 -2.329 0.302 -2.634 -2.323 -320 719 836 10
H -1.133 -2.796 -0.473 -1.140 -2.797 -0.460 -189 -78 77 1
H 0.493 -3.176 0.105 0.507 -3.137 0.061 -451 842 -607 27
H -0.695 -1.574 1.600 -0.684 -1.612 1.581 198 -239 -616 11
H 1.087 -0.086 1.976 1.112 -0.074 1.931 50 -93 -801 18
H 1.983 -1.296 0.960 1.950 -1.304 0.955 -674 538 29 9
H 0.025 0.994 -1.473 0.036 1.000 -1.506 -120 216 -642 11
H -0.352 4.248 0.867 -0.359 4.235 0.882 721 -318 1281 9
H -1.558 0.482 0.960 -1.552 0.475 0.946 338 -520 -460 6
H -1.718 -0.290 -0.649 -1.718 -0.292 -0.644 136 71 191 0

Sum of the work: 429 meV. Energy above the relaxed shape: 413 meV

# Nc1ccc(-c2cccnc2C(F)F)cc1

26
positions, relaxed positions, forces, work
N -4.153 -1.762 -0.073 -4.139 -1.744 -0.177 4639 -1511 -19656 1041
C -2.811 -1.196 -0.117 -2.846 -1.219 -0.163 -7440 -1653 -10389 388
C -2.410 -0.895 -1.487 -2.254 -0.752 -1.338 14934 2828 18322 2732
C -0.981 -0.346 -1.368 -0.947 -0.288 -1.328 -1743 -909 -1039 -77
C -0.262 -0.330 -0.088 -0.197 -0.264 -0.151 1875 1756 -2261 190
C 1.263 0.226 -0.255 1.205 0.212 -0.189 -4946 372 4743 297
C 2.030 -0.304 -1.126 2.092 -0.364 -1.100 6992 -1307 -2318 226
C 3.519 0.026 -1.157 3.412 0.055 -1.154 -3797 2997 3676 252
C 3.946 1.025 -0.217 3.822 1.055 -0.285 -9970 -2709 -324 589
N 2.963 1.796 0.687 2.995 1.644 0.578 2366 -4486 -2550 518
C 1.791 1.153 0.698 1.724 1.234 0.621 1067 -485 -3397 75
C 0.909 1.843 1.486 0.912 2.023 1.616 -2391 9160 9239 1421
F -0.307 2.435 1.254 -0.302 2.362 1.120 -1579 -2526 -1988 221
F 0.753 1.462 2.962 0.690 1.300 2.751 116 -1316 -2525 369
C -0.832 -0.697 1.114 -0.790 -0.740 1.018 -3103 -943 -5080 199
C -2.200 -1.240 0.954 -2.093 -1.215 1.013 9404 2802 5944 713
H -4.408 -1.593 0.678 -4.614 -1.694 0.708 -7010 3684 15733 772
H -4.776 -1.278 -1.013 -4.718 -1.395 -0.922 2065 -1912 4446 374
H -2.832 -0.905 -2.221 -2.820 -0.751 -2.259 -8838 -397 -14389 190
H -0.372 0.043 -2.294 -0.510 0.085 -2.245 -1464 -876 1812 127
H 1.756 -1.186 -1.597 1.737 -1.155 -1.747 -714 -1098 -1556 106
H 4.092 -0.328 -1.939 4.111 -0.389 -1.847 1397 -844 -1101 -12
H 4.778 1.452 -0.254 4.845 1.408 -0.282 7084 3220 -108 168
H 1.255 2.900 1.830 1.447 2.927 1.893 1753 -2180 -1181 102
H -0.279 -0.799 1.945 -0.230 -0.745 1.940 1506 -91 3009 27
H -2.456 -1.629 1.835 -2.531 -1.588 1.928 -2206 -1576 2937 187

Sum of the work: 11197 meV. Energy above the relaxed shape: 10982 meV

# CSC(=O)C(=O)N(C)C

18
positions, relaxed positions, forces, work
C -2.067 1.617 2.533 -2.108 1.553 2.578 -545 -4266 1192 175
S -0.353 1.342 2.193 -0.357 1.303 2.249 840 163 -414 -16
C -0.443 0.717 0.545 -0.533 0.692 0.613 -6211 -812 1015 324
O -1.576 0.517 0.010 -1.586 0.612 0.024 2975 929 903 36
C 0.824 0.275 0.061 0.842 0.345 0.023 3582 1708 -868 109
O 1.794 0.925 0.496 1.807 0.936 0.485 -112 -445 315 -5
N 0.948 -0.553 -0.950 0.909 -0.547 -0.985 -1502 -2274 -1778 54
C 2.257 -0.794 -1.613 2.204 -0.781 -1.598 -1315 584 808 45
C -0.210 -1.440 -1.442 -0.155 -1.428 -1.431 3566 1643 -534 105
H -2.130 1.901 3.566 -2.183 1.894 3.607 6 424 366 6
H -2.701 0.646 2.426 -2.654 0.624 2.451 1289 1425 157 17
H -2.496 2.268 1.891 -2.510 2.304 1.905 -1138 2370 -1837 38
H 2.643 -1.730 -1.271 2.630 -1.722 -1.247 410 -574 297 -1
H 2.081 -0.882 -2.681 2.080 -0.832 -2.679 62 315 -73 8
H 2.908 0.022 -1.315 2.872 0.031 -1.338 68 -83 -296 2
H -0.403 -1.154 -2.454 -0.455 -1.176 -2.448 -377 214 -573 6
H 0.205 -2.406 -1.442 0.217 -2.454 -1.422 165 -1435 84 36
H -1.027 -1.319 -0.836 -1.020 -1.354 -0.788 -1762 118 1234 21

Sum of the work: 956 meV. Energy above the relaxed shape: 947 meV

# O=CC(=O)C(=O)B(O)O

12
positions, relaxed positions, forces, work
O -1.826 0.322 -1.405 -1.806 0.316 -1.346 1360 -1617 -1187 -17
C -1.044 -0.529 -1.870 -1.044 -0.511 -1.781 2 4606 4696 250
C 0.387 -0.565 -1.311 0.393 -0.570 -1.295 -1858 2327 969 -4
O 1.182 -1.300 -1.756 1.178 -1.362 -1.756 2166 -2242 -1246 65
C 0.803 0.472 -0.174 0.768 0.421 -0.192 -5664 -4720 1352 207
O 1.588 1.263 -0.438 1.527 1.336 -0.455 4440 4472 -1227 38
B 0.093 0.301 1.350 0.188 0.256 1.296 4846 4462 -5197 270
O 0.509 1.186 2.188 0.504 1.190 2.213 1576 3883 2252 32
O -0.478 -0.778 1.479 -0.576 -0.824 1.562 -5786 -6416 5800 672
H -1.321 -1.243 -2.512 -1.318 -1.254 -2.546 -1114 -2808 -2860 62
H 1.094 1.928 1.814 1.070 1.868 1.829 -1435 -1921 582 79
H -0.877 -0.860 2.500 -0.882 -0.863 2.470 1465 -25 -3935 55

Sum of the work: 1712 meV. Energy above the relaxed shape: 1765 meV